Conformers of O=C(O)C1C=CC=CC=C1 (calculated, isolated molecules, atoms numbered as in the SMILES, hydrogens last, ±0.1 kcal/mol)

conformer: shape | relative energy (kcal/mol)
1: O1-C2-O3-H11 0°; O1-C2-C4-C5 -2° | 0.00
2: O1-C2-O3-H11 0°; O1-C2-C4-C5 -18° | 2.02
3: O1-C2-O3-H11 180°; O1-C2-C4-C5 116° | 5.43